## Computed conformers (gas phase, atoms numbered as in the SMILES, hydrogens last, ±0.1 kcal/mol)

### N#C[C@H]1N[C@H](/C=C\c2ccccc2)CCS1

| conformer | shape | energy above the lowest (kcal/mol) |
| --- | --- | --- |
| 1 | N4-C5-C6-C7 57°; C6-C7-C8-C9 -144°; C2 on C3 axial; C6 on C5 equatorial | 0.00 |
| 2 | N4-C5-C6-C7 9°; C6-C7-C8-C9 -85°; C2 on C3 axial; C6 on C5 equatorial | 3.37 |
| 3 | N4-C5-C6-C7 94°; C6-C7-C8-C9 146° | 3.78 |
| 4 | N4-C5-C6-C7 177°; C6-C7-C8-C9 137°; C2 on C3 equatorial; C6 on C5 axial | 5.79 |

### N#C[C@H]1N[C@@H](/C=C/c2ccccc2)CCS1

| conformer | shape | energy above the lowest (kcal/mol) |
| --- | --- | --- |
| 1 | N4-C5-C6-C7 -11°; C6-C7-C8-C9 161°; C2 on C3 equatorial; C6 on C5 equatorial | 0.00 |
| 2 | N4-C5-C6-C7 126°; C6-C7-C8-C9 10°; C2 on C3 equatorial; C6 on C5 equatorial | 0.11 |
| 3 | N4-C5-C6-C7 -119°; C6-C7-C8-C9 14°; C2 on C3 equatorial; C6 on C5 equatorial | 0.91 |
| 4 | N4-C5-C6-C7 -120°; C6-C7-C8-C9 -10°; C2 on C3 equatorial; C6 on C5 equatorial | 0.92 |
| 5 | N4-C5-C6-C7 16°; C6-C7-C8-C9 -163°; C2 on C3 equatorial; C6 on C5 equatorial | 2.19 |

### N#C[C@H]1N[C@@H](/C=C\c2ccccc2)CCS1

| conformer | shape | energy above the lowest (kcal/mol) |
| --- | --- | --- |
| 1 | N4-C5-C6-C7 -95°; C6-C7-C8-C9 -144°; C2 on C3 equatorial; C6 on C5 equatorial | 0.00 |
| 2 | N4-C5-C6-C7 -111°; C6-C7-C8-C9 -137°; C2 on C3 equatorial; C6 on C5 equatorial | 2.41 |
| 3 | N4-C5-C6-C7 -113°; C6-C7-C8-C9 44°; C2 on C3 equatorial; C6 on C5 equatorial | 2.42 |
| 4 | N4-C5-C6-C7 -68°; C6-C7-C8-C9 122°; C2 on C3 equatorial; C6 on C5 equatorial | 3.85 |
| 5 | N4-C5-C6-C7 15°; C6-C7-C8-C9 50°; C2 on C3 equatorial; C6 on C5 equatorial | 5.61 |

### N#C[C@H]1N[C@H](CN[C@@]23OCC[C@H]2C[C@@H]3CO)C[C@H]1CN

| conformer | shape | energy above the lowest (kcal/mol) |
| --- | --- | --- |
| 1 | N4-C5-C6-N7 70°; C5-C6-N7-C8 -67°; C6-N7-C8-O9 89°; C13-C14-C15-O16 179°; C14-C15-O16-H37 30°; hydrogen bond N4-H···O9 1.98 Å; hydrogen bond O16-H···N4 2.03 Å | 0.00 |
| 2 | N4-C5-C6-N7 178°; C5-C6-N7-C8 -97°; C6-N7-C8-O9 69°; C13-C14-C15-O16 -158°; C14-C15-O16-H37 61°; hydrogen bond O16-H···O9 2.25 Å | 3.22 |
| 3 | N4-C5-C6-N7 177°; C5-C6-N7-C8 174°; C6-N7-C8-O9 65°; C13-C14-C15-O16 -176°; C14-C15-O16-H37 -61° | 3.73 |
| 4 | N4-C5-C6-N7 62°; C5-C6-N7-C8 65°; C6-N7-C8-O9 57°; C13-C14-C15-O16 -153°; C14-C15-O16-H37 61°; hydrogen bond O16-H···O9 2.16 Å | 3.77 |
| 5 | N4-C5-C6-N7 -59°; C5-C6-N7-C8 171°; C6-N7-C8-O9 65°; C13-C14-C15-O16 67°; C14-C15-O16-H37 64° | 3.99 |

### N#C[C@H]1N[C@@H](Cl)CCN1C(=O)Nc1csc(CO)n1

| conformer | shape | energy above the lowest (kcal/mol) |
| --- | --- | --- |
| 1 | C8-N9-C10-O11 170°; N9-C10-N12-C13 -178°; C10-N12-C13-C14 2°; S15-C16-C17-O18 -167°; C16-C17-O18-H31 -16°; hydrogen bond O18-H···N19 2.11 Å | 0.00 |
| 2 | C8-N9-C10-O11 -142°; N9-C10-N12-C13 47°; C10-N12-C13-C14 -8°; S15-C16-C17-O18 -153°; C16-C17-O18-H31 -31°; hydrogen bond O18-H···N19 2.23 Å | 2.37 |
| 3 | C8-N9-C10-O11 -24°; N9-C10-N12-C13 177°; C10-N12-C13-C14 -7°; S15-C16-C17-O18 6°; C16-C17-O18-H31 -175° | 2.38 |
| 4 | C8-N9-C10-O11 142°; N9-C10-N12-C13 -47°; C10-N12-C13-C14 4°; S15-C16-C17-O18 151°; C16-C17-O18-H31 33°; hydrogen bond O18-H···N19 2.25 Å | 3.43 |
| 5 | C8-N9-C10-O11 170°; N9-C10-N12-C13 -175°; C10-N12-C13-C14 -2°; S15-C16-C17-O18 159°; C16-C17-O18-H31 26°; hydrogen bond O18-H···N19 2.18 Å | 3.50 |

### N#C[C@H]1N[C@H](NN)C[C@H](NC(=O)[C@@H]2CNCCSC2)[C@@H]1S(N)(=O)=O

| conformer | shape | energy above the lowest (kcal/mol) |
| --- | --- | --- |
| 1 | N4-C5-N6-N7 168°; C5-N6-N7-H29 157°; C8-C9-N10-C11 140°; C9-N10-C11-O12 -2°; N10-C11-C13-C14 -126°; C2 on C3 equatorial; N6 on C5 axial; N10 on C9 axial; S21 on C20 equatorial; hydrogen bond N22-H···O12 1.87 Å | 0.00 |
| 2 | N4-C5-N6-N7 170°; C5-N6-N7-H29 153°; C8-C9-N10-C11 170°; C9-N10-C11-O12 -9°; N10-C11-C13-C14 -8°; C2 on C3 axial; N6 on C5 equatorial; N10 on C9 equatorial; S21 on C20 axial; hydrogen bond N4-H···O23 2.25 Å; hydrogen bond N15-H···O24 2.13 Å | 1.01 |
| 3 | N4-C5-N6-N7 -55°; C5-N6-N7-H29 88°; C8-C9-N10-C11 -58°; C9-N10-C11-O12 6°; N10-C11-C13-C14 51°; hydrogen bond N4-H···O12 2.02 Å; hydrogen bond N10-H···N15 1.94 Å | 1.86 |
| 4 | N4-C5-N6-N7 65°; C5-N6-N7-H29 163°; C8-C9-N10-C11 170°; C9-N10-C11-O12 -8°; N10-C11-C13-C14 -172°; C2 on C3 axial; N6 on C5 equatorial; N10 on C9 equatorial; S21 on C20 axial; hydrogen bond N4-H···O23 2.19 Å | 4.72 |
| 5 | N4-C5-N6-N7 -65°; C5-N6-N7-H29 -93°; C8-C9-N10-C11 78°; C9-N10-C11-O12 4°; N10-C11-C13-C14 -123°; C2 on C3 axial; N6 on C5 equatorial; N10 on C9 equatorial; S21 on C20 axial; hydrogen bond N10-H···O23 2.03 Å | 6.65 |